**Calculated isomers (gas phase, 298.15 K, machine-learned potential, ±0.2 kcal/mol)**

C13H24F3NSi:

isomer                                              enthalpy above the lowest of these (kcal/mol)
C[Si](C)(C)[C@@H]1CC[C@H]2CN(C(F)(F)F)CC[C@@H]2C1   0.0
C[Si](C)(C)[C@@H]1CC[C@H]2CN(C(F)(F)F)CC[C@H]2C1    2.1
C[Si](C)(C)[C@@H]1CC[C@@H]2CN(C(F)(F)F)CC[C@@H]2C1  4.8
C[Si](C)(C)[C@@H]1CC[C@@H]2CN(C(F)(F)F)CC[C@H]2C1   5.9

C7H10O3S2:

isomer                             enthalpy above the lowest of these (kcal/mol)
C=C[C@@H](S/C=C/[S@](C)=O)C(=O)O   0.0
C=C[C@@H](S/C=C/[S@@](C)=O)C(=O)O  0.2
C=C[C@@H](S/C=C\[S@@](C)=O)C(=O)O  1.4
C=C[C@@H](S/C=C\[S@](C)=O)C(=O)O   1.5